Conformers of CC1(C)C[C@@H]2C[C@H]([C@@H](N)C=O)[C@@]21C(=O)Nc1nncnc1[N+](=O)[O-] (computed, isolated molecules, atoms numbered as in the SMILES, hydrogens last, machine-learned potential, ±0.1 kcal/mol):

| conformer | shape | relative energy (kcal/mol) |
| --- | --- | --- |
| 1 | C6-C7-C8-N9 -152°; C7-C8-N9-H38 -155°; C7-C8-C10-O11 59°; C7-C12-C13-O14 136°; C12-C13-N15-C16 -177°; hydrogen bond N15-H···N9 1.92 Å | 0.00 |
| 2 | C6-C7-C8-N9 62°; C7-C8-N9-H38 134°; C7-C8-C10-O11 -133°; C7-C12-C13-O14 -88°; C12-C13-N15-C16 179°; hydrogen bond N9-H···O11 2.15 Å | 0.93 |
| 3 | C6-C7-C8-N9 65°; C7-C8-N9-H38 63°; C7-C8-C10-O11 142°; C7-C12-C13-O14 -63°; C12-C13-N15-C16 -171° | 1.23 |
| 4 | C6-C7-C8-N9 76°; C7-C8-N9-H38 -50°; C7-C8-C10-O11 119°; C7-C12-C13-O14 -59°; C12-C13-N15-C16 -169° | 1.65 |
| 5 | C6-C7-C8-N9 30°; C7-C8-N9-H38 -58°; C7-C8-C10-O11 21°; C7-C12-C13-O14 111°; C12-C13-N15-C16 -9°; hydrogen bond N15-H···O24 1.98 Å | 2.19 |